# Conformers, computed (isolated molecules, atoms numbered as in the SMILES, hydrogens last, ±0.1 kcal/mol)

## C=CC[C@]1(C(C)C)COO[C@H]1[C@@H](NC(C)=O)Nc1cn[nH]n1

conformer: shape | energy above the lowest (kcal/mol)
1: C1-C2-C3-C4 102°; C2-C3-C4-C5 68°; C3-C4-C5-C6 -72°; O10-C11-C12-N13 -73°; C11-C12-N13-C14 -76°; hydrogen bond N17-H···O9 2.06 Å | 0.00
2: C1-C2-C3-C4 -110°; C2-C3-C4-C5 -83°; C3-C4-C5-C6 -68°; O10-C11-C12-N13 -156°; C11-C12-N13-C14 -128°; hydrogen bond N17-H···O10 2.06 Å | 0.82
3: C1-C2-C3-C4 -121°; C2-C3-C4-C5 55°; C3-C4-C5-C6 68°; O10-C11-C12-N13 -68°; C11-C12-N13-C14 -115°; hydrogen bond N17-H···O9 2.24 Å | 1.15
4: C1-C2-C3-C4 -119°; C2-C3-C4-C5 -61°; C3-C4-C5-C6 -162°; O10-C11-C12-N13 -72°; C11-C12-N13-C14 -84°; hydrogen bond N17-H···O9 2.21 Å | 2.43
5: C1-C2-C3-C4 121°; C2-C3-C4-C5 -63°; C3-C4-C5-C6 -42°; O10-C11-C12-N13 -82°; C11-C12-N13-C14 -111° | 3.03

## C=CC[C@]1(C(C)C)COO[C@@H]1[C@H](NC(C)=O)Nc1cn[nH]n1

1: C1-C2-C3-C4 132°; C2-C3-C4-C5 -52°; C3-C4-C5-C6 178°; O10-C11-C12-N13 74°; C11-C12-N13-C14 79°; hydrogen bond N17-H···O9 1.99 Å | 0.00
2: C1-C2-C3-C4 -121°; C2-C3-C4-C5 -53°; C3-C4-C5-C6 -180°; O10-C11-C12-N13 62°; C11-C12-N13-C14 80°; hydrogen bond N17-H···O9 2.13 Å | 0.55
3: C1-C2-C3-C4 -131°; C2-C3-C4-C5 -52°; C3-C4-C5-C6 -54°; O10-C11-C12-N13 69°; C11-C12-N13-C14 75°; hydrogen bond N17-H···O9 2.03 Å | 0.80
4: C1-C2-C3-C4 -142°; C2-C3-C4-C5 71°; C3-C4-C5-C6 -63°; O10-C11-C12-N13 62°; C11-C12-N13-C14 116°; hydrogen bond N17-H···O9 2.13 Å | 2.51
5: C1-C2-C3-C4 131°; C2-C3-C4-C5 173°; C3-C4-C5-C6 178°; O10-C11-C12-N13 165°; C11-C12-N13-C14 120°; hydrogen bond N17-H···O10 2.08 Å | 3.77

## C=CC[C@]1(C(C)C)COO[C@@H]1[C@@H](NC(C)=O)Nc1cn[nH]n1

1: C1-C2-C3-C4 -124°; C2-C3-C4-C5 -51°; C3-C4-C5-C6 -55°; O10-C11-C12-N13 -51°; C11-C12-N13-C14 -147°; hydrogen bond N13-H···O9 2.06 Å | 0.00
2: C1-C2-C3-C4 -102°; C2-C3-C4-C5 163°; C3-C4-C5-C6 52°; O10-C11-C12-N13 43°; C11-C12-N13-C14 -174°; hydrogen bond N17-H···O16 2.24 Å | 0.99
3: C1-C2-C3-C4 142°; C2-C3-C4-C5 -68°; C3-C4-C5-C6 -172°; O10-C11-C12-N13 -57°; C11-C12-N13-C14 -128°; hydrogen bond N13-H···O9 2.28 Å | 1.61
4: C1-C2-C3-C4 -102°; C2-C3-C4-C5 170°; C3-C4-C5-C6 177°; O10-C11-C12-N13 -35°; C11-C12-N13-C14 -166°; hydrogen bond N13-H···O9 2.07 Å | 2.20
5: C1-C2-C3-C4 15°; C2-C3-C4-C5 59°; C3-C4-C5-C6 50°; O10-C11-C12-N13 40°; C11-C12-N13-C14 62°; hydrogen bond N17-H···O16 2.18 Å | 2.31

## N#C[C@]1(O)CCCNC1

1: C2-C3-O4-H10 153°; C2 on C3 equatorial; O4 on C3 axial; hydrogen bond O4-H···N8 2.18 Å | 0.00
2: C2-C3-O4-H10 -64°; C2 on C3 axial; O4 on C3 equatorial | 1.14
3: C2-C3-O4-H10 -63°; C2 on C3 equatorial; O4 on C3 axial | 1.35
4: C2-C3-O4-H10 55°; C2 on C3 equatorial; O4 on C3 axial | 1.50
5: C2-C3-O4-H10 -178°; C2 on C3 axial; O4 on C3 equatorial | 2.73

## NCc1cnccc1S

1: H10-N1-C2-C3 179°; N1-C2-C3-C4 -117°; C7-C8-S9-H17 153° | 0.00
2: H10-N1-C2-C3 -61°; N1-C2-C3-C4 -103°; C7-C8-S9-H17 2° | 1.87
3: H10-N1-C2-C3 62°; N1-C2-C3-C4 -108°; C7-C8-S9-H17 -160° | 2.65
4: H10-N1-C2-C3 60°; N1-C2-C3-C4 0°; C7-C8-S9-H17 0° | 2.79
5: H10-N1-C2-C3 -62°; N1-C2-C3-C4 -97°; C7-C8-S9-H17 4° | 2.94

## C=C(C#CC)CO/C=C/[C@H]1CO1

1: C1-C2-C6-O7 9°; C2-C6-O7-C8 80°; C6-O7-C8-C9 -6°; C8-C9-C10-C11 -73° | 0.00
2: C1-C2-C6-O7 -7°; C2-C6-O7-C8 -81°; C6-O7-C8-C9 6°; C8-C9-C10-C11 -74° | 0.01
3: C1-C2-C6-O7 5°; C2-C6-O7-C8 79°; C6-O7-C8-C9 -173°; C8-C9-C10-C11 -72° | 0.62
4: C1-C2-C6-O7 -120°; C2-C6-O7-C8 -176°; C6-O7-C8-C9 -1°; C8-C9-C10-C11 -72° | 0.77
5: C1-C2-C6-O7 138°; C2-C6-O7-C8 -73°; C6-O7-C8-C9 0°; C8-C9-C10-C11 -71° | 1.04